# Conformers (computed, isolated molecules, atoms numbered as in the SMILES, hydrogens last, ±0.4 kJ/mol)

## CC(=O)NC/C=C\CC=O

| conformer | shape | energy above the lowest (kJ/mol) |
| --- | --- | --- |
| 1 | C1-C2-N4-C5 177°; C2-N4-C5-C6 -109°; N4-C5-C6-C7 -105°; C6-C7-C8-C9 69°; C7-C8-C9-O10 -14°; hydrogen bond N4-H···O10 2.21 Å | 0.0 |
| 2 | C1-C2-N4-C5 -175°; C2-N4-C5-C6 82°; N4-C5-C6-C7 -108°; C6-C7-C8-C9 115°; C7-C8-C9-O10 107° | 1.7 |
| 3 | C1-C2-N4-C5 -176°; C2-N4-C5-C6 83°; N4-C5-C6-C7 83°; C6-C7-C8-C9 -90°; C7-C8-C9-O10 99°; hydrogen bond N4-H···O10 2.16 Å | 2.0 |
| 4 | C1-C2-N4-C5 -172°; C2-N4-C5-C6 76°; N4-C5-C6-C7 86°; C6-C7-C8-C9 -87°; C7-C8-C9-O10 100°; hydrogen bond N4-H···O10 2.19 Å | 2.2 |
| 5 | C1-C2-N4-C5 -175°; C2-N4-C5-C6 149°; N4-C5-C6-C7 -61°; C6-C7-C8-C9 95°; C7-C8-C9-O10 -16° | 3.3 |

## CC(=O)NC/C=C\CCc1ccccc1

| conformer | shape | energy above the lowest (kJ/mol) |
| --- | --- | --- |
| 1 | C1-C2-N4-C5 178°; C2-N4-C5-C6 -90°; N4-C5-C6-C7 -113°; C6-C7-C8-C9 104°; C7-C8-C9-C10 -66° | 0.0 |
| 2 | C1-C2-N4-C5 175°; C2-N4-C5-C6 -86°; N4-C5-C6-C7 108°; C6-C7-C8-C9 -115°; C7-C8-C9-C10 178° | 8.7 |
| 3 | C1-C2-N4-C5 171°; C2-N4-C5-C6 -102°; N4-C5-C6-C7 100°; C6-C7-C8-C9 -137°; C7-C8-C9-C10 63° | 10.3 |
| 4 | C1-C2-N4-C5 -177°; C2-N4-C5-C6 113°; N4-C5-C6-C7 -86°; C6-C7-C8-C9 -104°; C7-C8-C9-C10 68° | 12.9 |